## Reaction enthalpies from bond strengths (computed, gas phase, 298.15 K, bond dissociation enthalpies in kJ/mol, machine-learned potential, ±3 kJ/mol)

c1ccc(-c2csc(C3CC3)n2)cc1 + O (water) → Oc1nc(-c2ccccc2)cs1 + C1CC1 (cyclopropane); broken C-C in c1ccc(-c2csc(C3CC3)n2)cc1 480, O-H in O (water) 496; formed C-O in Oc1nc(-c2ccccc2)cs1 473, C-H in C1CC1 (cyclopropane) 455; ΔH 976 - 928 = 48 kJ/mol